## Vibrations (calculated, isolated molecules, harmonic)

### C#CSc1nc(CO)ncc1N(O)C#N, C8H6N4O2S

Harmonic vibrations (cm^-1): 38, 40, 46, 82, 85, 112, 152, 171, 181, 213, 269, 298, 319, 337, 364, 392, 430, 449, 487, 502, 527, 578, 595, 629, 648, 698, 703, 730, 737, 773, 908, 948, 974, 1040, 1084, 1121, 1162, 1218, 1258, 1277, 1314, 1339, 1389, 1406, 1437, 1488, 1509, 1590, 1616, 2115, 2280, 3026, 3070, 3176, 3455, 3736, 3781
Zero-point energy: 3.738 eV
Entropy at 298.15 K (vibrations below 60 cm^-1 counted as 60): 516.6 J/(mol K)
Rotational constants (GHz): 0.753, 0.431, 0.290

### O=C(O)C[C@@H](O)CC(F)(F)F, C5H7F3O3

Harmonic vibrations (cm^-1): 19, 51, 73, 103, 162, 204, 268, 334, 368, 388, 450, 486, 542, 552, 567, 570, 658, 674, 694, 855, 865, 905, 935, 1033, 1082, 1102, 1155, 1176, 1204, 1248, 1280, 1291, 1311, 1325, 1396, 1413, 1430, 1456, 1469, 1486, 1798, 3033, 3061, 3083, 3125, 3140, 3765, 3772
Zero-point energy: 3.556 eV
Entropy at 298.15 K (vibrations below 60 cm^-1 counted as 60): 434.3 J/(mol K)
Rotational constants (GHz): 2.080, 0.559, 0.494

### C=Cc1nncnc1NC(=O)c1ccccc1OC(F)(F)F, C13H9F3N4O2

Harmonic vibrations (cm^-1): 15, 29, 40, 48, 67, 77, 94, 114, 126, 156, 208, 224, 256, 276, 301, 323, 348, 379, 410, 438, 455, 505, 509, 529, 549, 576, 589, 620, 629, 637, 648, 675, 681, 685, 721, 770, 780, 798, 824, 843, 901, 912, 940, 948, 962, 965, 989, 1005, 1016, 1041, 1059, 1096, 1115, 1140, 1173, 1177, 1193, 1224, 1232, 1248, 1262, 1302, 1305, 1316, 1327, 1340, 1375, 1438, 1470, 1485, 1512, 1525, 1549, 1608, 1626, 1654, 1679, 1751, 3164, 3197, 3209, 3209, 3213, 3219, 3224, 3263, 3593
Zero-point energy: 5.834 eV
Entropy at 298.15 K (vibrations below 60 cm^-1 counted as 60): 584.6 J/(mol K)
Rotational constants (GHz): 0.464, 0.189, 0.165

### CN[C@@H]1[C@@H](C(N)=O)c2cc(C(F)(F)F)cnc2[C@@H]1C(C)(C)C, C15H20F3N3O

Harmonic vibrations (cm^-1): 5, 33, 43, 64, 83, 97, 117, 140, 144, 168, 189, 210, 239, 244, 259, 267, 285, 295, 308, 312, 330, 354, 362, 391, 394, 405, 418, 435, 451, 458, 479, 519, 544, 585, 609, 618, 644, 666, 677, 716, 742, 768, 785, 797, 822, 871, 884, 922, 947, 950, 953, 962, 966, 975, 997, 1027, 1049, 1054, 1085, 1102, 1144, 1152, 1154, 1177, 1181, 1182, 1197, 1210, 1223, 1250, 1255, 1259, 1277, 1280, 1288, 1324, 1345, 1360, 1370, 1387, 1395, 1405, 1408, 1437, 1440, 1461, 1482, 1487, 1490, 1496, 1504, 1504, 1515, 1516, 1520, 1534, 1617, 1621, 1655, 1756, 3011, 3013, 3027, 3034, 3038, 3041, 3051, 3085, 3100, 3102, 3106, 3111, 3127, 3133, 3137, 3201, 3228, 3475, 3559, 3694
Zero-point energy: 9.345 eV
Entropy at 298.15 K (vibrations below 60 cm^-1 counted as 60): 621.7 J/(mol K)
Rotational constants (GHz): 0.441, 0.189, 0.146

### NC(=O)c1nc(C2CC2)co1, C7H8N2O2

Harmonic vibrations (cm^-1): 48, 77, 113, 125, 207, 220, 238, 383, 419, 426, 500, 574, 646, 648, 696, 706, 775, 796, 798, 835, 911, 927, 979, 1008, 1059, 1079, 1087, 1099, 1128, 1145, 1204, 1209, 1227, 1285, 1344, 1391, 1441, 1467, 1507, 1575, 1615, 1646, 1784, 3151, 3154, 3185, 3241, 3254, 3300, 3603, 3749
Zero-point energy: 4.029 eV
Entropy at 298.15 K (vibrations below 60 cm^-1 counted as 60): 413.8 J/(mol K)
Rotational constants (GHz): 2.586, 0.677, 0.560

### N#C[C@@H]1CNCNCC[C@H]1CCO, C9H17N3O

Harmonic vibrations (cm^-1): 48, 60, 92, 129, 148, 192, 209, 231, 250, 266, 292, 327, 333, 357, 410, 465, 486, 529, 555, 582, 602, 658, 738, 757, 849, 857, 894, 928, 961, 979, 1001, 1015, 1036, 1055, 1084, 1101, 1121, 1145, 1159, 1167, 1208, 1214, 1224, 1260, 1280, 1295, 1307, 1320, 1330, 1360, 1366, 1379, 1381, 1401, 1406, 1409, 1425, 1456, 1470, 1480, 1481, 1484, 1501, 1510, 1530, 1539, 2281, 2979, 2981, 3016, 3020, 3035, 3044, 3046, 3054, 3066, 3068, 3082, 3087, 3096, 3103, 3548, 3574, 3861
Zero-point energy: 7.255 eV
Entropy at 298.15 K (vibrations below 60 cm^-1 counted as 60): 473.3 J/(mol K)
Rotational constants (GHz): 0.929, 0.633, 0.458